**Bonds broken and formed (computed, isolated molecules, 298.15 K, bond dissociation enthalpies in kcal/mol, from a machine-learned potential, ±0.5 kcal/mol)**

O=CCNc1cccc(Br)c1 + hydrogen sulfide (S) -> SCNc1cccc(Br)c1 + formaldehyde (C=O); broken C-C in O=CCNc1cccc(Br)c1 75.4, S-H in hydrogen sulfide (S) 90.9; formed C-S in SCNc1cccc(Br)c1 67.1, C-H in formaldehyde (C=O) 88.1; ΔH 166.3 - 155.2 = 11.1 kcal/mol